**Bonds broken and formed (calculated, isolated molecules, 298.15 K, bond dissociation enthalpies in kJ/mol, machine-learned potential, ±1.9 kJ/mol)**

NC(=O)CC=CS + chloromethane (CCl) -> CC(=O)CC=CS + NCl
Broken: C-N in NC(=O)CC=CS 416, C-Cl in chloromethane (CCl) 350
Formed: C-C in CC(=O)CC=CS 357, N-Cl in NCl 256
ΔH = 766 - 613 = 153 kJ/mol

CCC=NCS + hydrogen ([H][H]) -> CCC=NC + hydrogen sulfide (S)
Broken: C-S in CCC=NCS 264, H-H in hydrogen ([H][H]) 435
Formed: C-H in CCC=NC 372, S-H in hydrogen sulfide (S) 380
ΔH = 699 - 752 = -53 kJ/mol